## Calculated isomers (isolated molecules, 298.15 K)

### C14H14OS2 (±3 kJ/mol)

isomer,ΔH relative to the lowest isomer listed (kJ/mol)
O=C(CCc1ccccc1)SCc1cccs1,0
Cc1ccc(CC(=O)SCc2cccs2)cc1,1
Cc1ccc(CSC(=O)Cc2cccs2)cc1,3
S=C(Cc1cccs1)OCCc1ccccc1,61

### C4H5Cl (±1 kJ/mol)

isomer,ΔH relative to the lowest isomer listed (kJ/mol)
C=CC(=C)Cl,0
Cl[C@H]1C=CC1,47
CC#CCCl,61
CC=C=CCl,67

### C9H11ClN2 (±2 kJ/mol)

isomer,ΔH relative to the lowest isomer listed (kJ/mol)
Cl[C@H]1CCc2cccnc2NC1,0
C/N=C(\N)Cc1ccc(Cl)cc1,31
N=C(CCl)Cc1ccc(N)cc1,35
Cl[C@H]1CCCc2cnncc2C1,97
ClCc1nccc(C2CCC2)n1,99
NC[N@]1C[C@H]1c1ccc(Cl)cc1,140